Dissociation curves (computed, isolated molecules, molecules kept rigid in the shapes that they have in contact, zero with the same shapes far apart, from a machine-learned potential, ±0.4 kJ/mol)

C#C/C=N/O and C#N, N···C

| distance (Å) | energy (kJ/mol) |
| --- | --- |
| 2.56 | -9.6 |
| 2.76 | -21.7 |
| 2.96 | -24.3 |
| 3.16 | -22.9 |
| 3.36 | -20.0 |
| 3.66 | -15.4 |
| 3.96 | -11.5 |
| 4.46 | -7.2 |
| 4.96 | -4.7 |
| 5.96 | -2.1 |
| 6.96 | -1.1 |
| 8.96 | -0.4 |

C#CCCC=C and CC(C)=O, C···C

| distance (Å) | energy (kJ/mol) |
| --- | --- |
| 3.18 | -12.6 |
| 3.38 | -19.4 |
| 3.58 | -20.9 |
| 3.78 | -20.0 |
| 3.98 | -18.0 |
| 4.28 | -14.6 |
| 4.58 | -11.4 |
| 5.08 | -7.4 |
| 5.58 | -4.8 |
| 6.58 | -2.2 |
| 7.58 | -1.1 |
| 9.58 | -0.4 |

C=CCN=C and c1ccoc1, N···C

| distance (Å) | energy (kJ/mol) |
| --- | --- |
| 2.98 | -6.1 |
| 3.18 | -12.6 |
| 3.38 | -14.1 |
| 3.58 | -13.3 |
| 3.78 | -11.6 |
| 4.08 | -8.9 |
| 4.38 | -6.5 |
| 4.88 | -3.9 |
| 5.38 | -2.3 |
| 6.38 | -0.9 |
| 7.38 | -0.4 |
| 9.38 | -0.1 |

FC(Cl)Cl and C, Cl···C

| distance (Å) | energy (kJ/mol) |
| --- | --- |
| 3.59 | -2.4 |
| 3.79 | -5.5 |
| 3.99 | -6.2 |
| 4.19 | -5.8 |
| 4.39 | -5.0 |
| 4.69 | -3.7 |
| 4.99 | -2.7 |
| 5.49 | -1.5 |
| 5.99 | -0.8 |
| 6.99 | -0.3 |
| 7.99 | -0.2 |
| 9.99 | 0.0 |

C1CO1 and CC(C)C, C···C

| distance (Å) | energy (kJ/mol) |
| --- | --- |
| 3.34 | -3.7 |
| 3.54 | -9.7 |
| 3.74 | -11.0 |
| 3.94 | -10.2 |
| 4.14 | -8.8 |
| 4.44 | -6.5 |
| 4.74 | -4.6 |
| 5.24 | -2.5 |
| 5.74 | -1.5 |
| 6.74 | -0.5 |
| 7.74 | -0.2 |
| 9.74 | -0.1 |

C=C(O)CCl and C#N, H···N

| distance (Å) | energy (kJ/mol) |
| --- | --- |
| 1.61 | -9.8 |
| 1.81 | -22.4 |
| 2.01 | -25.1 |
| 2.21 | -23.7 |
| 2.41 | -20.9 |
| 2.71 | -16.4 |
| 3.01 | -12.6 |
| 3.51 | -8.2 |
| 4.01 | -5.6 |
| 5.01 | -2.9 |
| 6.01 | -1.7 |
| 8.01 | -0.8 |